Calculated positions (Å), relaxed molecules. Atoms in no particular order

{"atoms": ["H", "P", "C", "H", "C", "O", "N", "H", "H", "H", "H", "C", "H", "C", "H", "H", "H", "C", "H", "H", "C", "H", "C", "H", "O", "O", "H", "H", "C"],
 "positions": [[1.822, 1.72, -3.482], [0.597, 1.644, -1.399], [-1.823, -0.575, 1.645], [0.554, -3.034, -1.961], [1.54, 3.082, -0.756], [1.57, -1.672, -0.767], [-0.643, -1.43, -0.331], [0.444, 0.805, 0.878], [0.83, -3.55, -0.293], [1.476, 0.055, -3.01], [-1.669, 0.435, -0.2], [0.964, 0.461, -0.015], [-2.67, -1.003, -0.25], [-3.232, -0.143, 3.452], [1.036, 3.488, 0.12], [2.209, -3.457, -1.429], [2.035, 0.453, 0.191], [0.524, -0.931, -0.352], [-2.992, -1.08, 3.945], [-2.582, 0.639, 3.836], [1.797, 1.028, -2.641], [2.561, 2.809, -0.486], [1.263, -3.016, -1.135], [1.57, 3.861, -1.517], [-0.91, -0.752, 2.407], [-3.071, -0.272, 2.035], [2.801, 0.931, -2.225], [-4.274, 0.115, 3.605], [-1.732, -0.608, 0.134]]}

Bonds of each atom but hydrogen, with their lengths:
P2: C5 1.836, C12 1.857, C21 1.834
C3: O25 1.202, O26 1.342, C29 1.514
C5: P2 1.836, H15 1.089, H22 1.091, H24 1.089
O6: C18 1.347, C23 1.427
N7: C18 1.269, C29 1.441
C12: P2 1.857, H8 1.089, H17 1.091, C18 1.498
C14: H19 1.086, H20 1.087, O26 1.432, H28 1.084
C18: O6 1.347, N7 1.269, C12 1.498
C21: H1 1.089, P2 1.834, H10 1.089, H27 1.091
C23: H4 1.089, O6 1.427, H9 1.087, H16 1.084
O25: C3 1.202
O26: C3 1.342, C14 1.432
C29: C3 1.514, N7 1.441, H11 1.097, H13 1.088

Double bonds: C3=O25, N7=C18

SMILES: COC(=O)C/N=C(\CP(C)C)OC

Atoms in the order of the SMILES: C14, O26, C3, O25, C29, N7, C18, C12, P2, C21, C5, O6, C23

{"atoms": ["O", "C", "H", "C", "O", "H", "H", "C", "C", "H", "C", "H", "H", "C", "H", "O", "H", "N", "H"],
 "positions": [[0.714, -0.91, -1.403], [1.9, -1.548, -1.829], [2.206, -1.07, -2.754], [-1.616, -1.158, 1.38], [0.71, 0.981, 1.16], [1.009, -1.48, 0.563], [-0.653, 3.09, 1.879], [0.232, -1.463, -0.207], [-0.85, 3.075, 0.81], [-1.613, -0.427, -0.569], [-0.365, 0.805, 0.659], [-1.679, 3.725, 0.561], [1.728, -2.612, -2.011], [-0.905, -0.563, 0.248], [2.69, -1.438, -1.082], [-1.259, 1.759, 0.405], [0.047, 3.366, 0.273], [-2.156, -1.647, 2.278], [-0.138, -2.482, -0.362]]}

Bonds of each atom but hydrogen, with their lengths:
O1: C2 1.412, C8 1.403
C2: O1 1.412, H3 1.085, H13 1.093, H15 1.093
C4: C14 1.463, N18 1.156
O5: C11 1.199
C8: O1 1.403, H6 1.094, C14 1.520, H19 1.095
C9: H7 1.087, H12 1.082, O16 1.436, H17 1.085
C11: O5 1.199, C14 1.527, O16 1.332
C14: C4 1.463, C8 1.520, H10 1.090, C11 1.527
O16: C9 1.436, C11 1.332
N18: C4 1.156

Double bond: O5=C11
Triple bond: C4#N18

SMILES: COC[C@@H](C#N)C(=O)OC

Atoms in the order of the SMILES: C2, O1, C8, C14, C4, N18, C11, O5, O16, C9

{"atoms": ["C", "H", "C", "H", "O", "C", "C", "H", "C", "H", "H", "O", "H", "H", "H", "C", "H", "O", "C", "H", "H", "C", "C", "S", "H"],
 "positions": [[2.008, -1.485, 0.633], [-3.749, 2.428, 2.0], [3.218, -2.228, -1.316], [4.075, -2.718, -1.755], [-0.039, -0.376, 0.46], [3.107, -2.11, 0.068], [-1.541, 1.85, 1.461], [2.292, -1.796, -3.199], [1.004, -0.969, -0.188], [-0.643, 1.498, 1.972], [0.338, -0.684, -2.22], [-3.239, 1.178, -0.116], [3.88, -2.507, 0.71], [-1.134, 3.701, 1.049], [-0.709, 0.941, -0.992], [-2.123, 0.721, 0.619], [1.904, -1.386, 1.703], [-1.236, 2.89, 0.548], [2.217, -1.711, -2.124], [-1.551, -0.628, -0.937], [-2.968, 2.005, -0.529], [1.104, -1.079, -1.57], [-1.085, 0.154, -0.334], [-2.659, 2.383, 2.778], [-2.472, -0.068, 1.281]]}

Bonds of each atom but hydrogen, with their lengths:
C1: C6 1.385, C9 1.396, H17 1.080
C3: H4 1.080, C6 1.393, C19 1.386
O5: C9 1.364, C23 1.416
C6: C1 1.385, C3 1.393, H13 1.080
C7: H10 1.092, C16 1.524, O18 1.417, S24 1.808
C9: C1 1.396, O5 1.364, C22 1.390
O12: C16 1.412, H21 0.963
C16: C7 1.524, O12 1.412, C23 1.519, H25 1.087
O18: C7 1.417, H14 0.959
C19: C3 1.386, H8 1.081, C22 1.395
C22: C9 1.390, H11 1.079, C19 1.395
C23: O5 1.416, H15 1.093, C16 1.519, H20 1.092
S24: H2 1.340, C7 1.808

Aromatic bonds: C1:C6, C1:C9, C3:C6, C3:C19, C9:C22, C19:C22

SMILES: O[C@@H](S)[C@@H](O)COc1ccccc1

Atoms in the order of the SMILES: O18, C7, S24, C16, O12, C23, O5, C9, C22, C19, C3, C6, C1

{"atoms": ["H", "C", "H", "C", "C", "O", "C", "H", "C", "C", "C", "H", "C", "C", "H", "S", "Br", "H", "H", "H", "H", "H", "H", "S"],
 "positions": [[-1.708, -1.531, -0.175], [-0.004, -0.961, 0.989], [-1.158, 3.103, -1.008], [-1.49, 2.203, -0.503], [1.276, -0.416, 0.96], [2.045, -0.203, 2.057], [-0.972, -0.802, -2.673], [-0.665, 1.55, -0.246], [-0.706, -1.125, -0.206], [-0.158, -0.749, -1.425], [1.85, -0.055, -0.263], [2.22, -0.264, 4.055], [1.474, -0.525, 3.312], [1.138, -0.217, -1.435], [2.849, 0.356, -0.264], [-1.678, 0.832, -3.127], [-2.333, 2.739, 1.155], [-0.369, -1.066, -3.544], [1.58, 0.089, -2.374], [1.249, -1.59, 3.379], [-1.793, -1.51, -2.588], [-0.467, -1.252, 1.918], [0.565, 0.052, 3.489], [-2.746, 1.339, -1.478]]}

Bonds of each atom but hydrogen, with their lengths:
C2: C5 1.391, C9 1.396, H22 1.078
C4: H3 1.084, H8 1.083, Br17 1.936, S24 1.810
C5: C2 1.391, O6 1.357, C11 1.398
O6: C5 1.357, C13 1.416
C7: C10 1.491, S16 1.837, H18 1.092, H21 1.087
C9: H1 1.082, C2 1.396, C10 1.388
C10: C7 1.491, C9 1.388, C14 1.401
C11: C5 1.398, C14 1.381, H15 1.080
C13: O6 1.416, H12 1.085, H20 1.091, H23 1.091
C14: C10 1.401, C11 1.381, H19 1.082
S16: C7 1.837, S24 2.029
Br17: C4 1.936
S24: C4 1.810, S16 2.029

Aromatic bonds: C2:C5, C2:C9, C5:C11, C9:C10, C10:C14, C11:C14

SMILES: COc1ccc(CSSCBr)cc1

Atoms in the order of the SMILES: C13, O6, C5, C11, C14, C10, C7, S16, S24, C4, Br17, C9, C2

{"atoms": ["H", "H", "C", "H", "H", "C", "H", "C", "C", "H", "C", "C", "H", "O", "C", "H", "H", "C", "H", "H", "H"],
 "positions": [[-1.015, -0.707, -3.464], [1.145, -1.282, 0.372], [3.674, -0.393, 0.503], [3.619, -1.472, 0.461], [-2.567, 0.858, -2.509], [-1.979, 0.214, 1.724], [-1.439, -0.285, 2.526], [-1.013, -0.565, -2.396], [1.224, -0.199, 0.42], [-2.996, -0.171, 1.681], [0.111, 0.543, 0.41], [2.565, 0.355, 0.49], [-2.018, 1.28, 1.939], [-2.085, 0.633, -0.582], [-1.884, 0.304, -1.88], [-1.243, -1.091, 0.179], [4.655, 0.055, 0.553], [-1.276, -0.021, 0.401], [-0.298, -1.117, -1.809], [2.644, 1.435, 0.533], [0.177, 1.625, 0.45]]}

Bonds of each atom but hydrogen, with their lengths:
C3: H4 1.081, C12 1.338, H17 1.080
C6: H7 1.088, H10 1.088, H13 1.088, C18 1.516
C8: H1 1.077, C15 1.334, H19 1.077
C9: H2 1.087, C11 1.338, C12 1.453
C11: C9 1.338, C18 1.497, H21 1.085
C12: C3 1.338, C9 1.453, H20 1.084
O14: C15 1.354, C18 1.431
C15: H5 1.081, C8 1.334, O14 1.354
C18: C6 1.516, C11 1.497, O14 1.431, H16 1.093

Double bonds: C3=C12, C8=C15, C9=C11

SMILES: C=C/C=C/[C@@H](C)OC=C

Atoms in the order of the SMILES: C3, C12, C9, C11, C18, C6, O14, C15, C8

{"atoms": ["C", "H", "C", "Si", "H", "H", "H", "C", "H", "O", "H", "H", "H", "H", "H", "C"],
 "positions": [[1.244, 0.729, -2.781], [-1.013, -0.071, 3.4], [0.173, 0.931, -2.012], [0.018, 0.111, 0.621], [0.331, -1.216, 3.204], [1.698, -0.25, -2.863], [-0.249, 1.928, -1.955], [-0.705, -1.006, 2.928], [-0.172, -1.116, -1.482], [-0.857, -0.942, 1.522], [1.464, -0.147, 0.796], [-0.25, 1.502, 1.056], [-1.562, -0.063, -1.228], [-1.335, -1.81, 3.3], [1.688, 1.534, -3.347], [-0.474, -0.118, -1.161]]}

Bonds of each atom but hydrogen, with their lengths:
C1: C3 1.334, H6 1.082, H15 1.080
C3: C1 1.334, H7 1.084, C16 1.498
Si4: O10 1.639, H11 1.479, H12 1.482, C16 1.863
C8: H2 1.092, H5 1.093, O10 1.416, H14 1.087
O10: Si4 1.639, C8 1.416
C16: C3 1.498, Si4 1.863, H9 1.091, H13 1.091

Double bond: C1=C3

SMILES: C=CC[SiH2]OC

Atoms in the order of the SMILES: C1, C3, C16, Si4, O10, C8